Calculated conformers (isolated molecules, atoms numbered as in the SMILES, hydrogens last, ±0.4 kJ/mol):

C=CNC(=S)NCl:

conformer,shape,relative energy (kJ/mol)
1,C1-C2-N3-C4 178°; C2-N3-C4-S5 0°; N3-C4-N6-Cl7 28°,0.00
2,C1-C2-N3-C4 -6°; C2-N3-C4-S5 1°; N3-C4-N6-Cl7 30°,14.14
3,C1-C2-N3-C4 180°; C2-N3-C4-S5 -160°; N3-C4-N6-Cl7 56°,15.00
4,C1-C2-N3-C4 -175°; C2-N3-C4-S5 2°; N3-C4-N6-Cl7 171°,26.09
5,C1-C2-N3-C4 6°; C2-N3-C4-S5 -150°; N3-C4-N6-Cl7 49°,26.55

C=CNC(=S)NN(C)C:

conformer,shape,relative energy (kJ/mol)
1,C1-C2-N3-C4 -178°; C2-N3-C4-S5 -1°; N3-C4-N6-N7 17°; C4-N6-N7-C8 97°,0.00
2,C1-C2-N3-C4 2°; C2-N3-C4-S5 1°; N3-C4-N6-N7 -21°; C4-N6-N7-C8 -92°,14.90
3,C1-C2-N3-C4 174°; C2-N3-C4-S5 -159°; N3-C4-N6-N7 42°; C4-N6-N7-C8 -156°,23.71
4,C1-C2-N3-C4 180°; C2-N3-C4-S5 0°; N3-C4-N6-N7 4°; C4-N6-N7-C8 -71°,32.05